Reaction energies (calculated, isolated molecules, 298.15 K, machine-learned potential, ±0.7 kcal/mol):

reaction	ΔH (kcal/mol)
COc1cocc1C(=O)O + CO -> COC(=O)c1cocc1OC + O	-4.9
COc1cocc1C(C)(C)C + C -> CC(C)C + COc1cocc1C	4.5
COc1cocc1C(C)C + ClCl -> COc1cocc1C(C)(C)Cl + Cl	-32.1